Computed positions (Å), relaxed positions (Å), forces (eV/Å, ±0.009) and work on the way back, half of force times distance (eV), a distorted molecule. Atoms in the order of the SMILES, hydrogens last

## C=CO[C@H](/C=C/Cl)Oc1ccccc1

C1: at (1.445, 3.107, 1.386); relaxed (1.440, 3.135, 1.396); force (1.099, 2.827, 2.549); work (0.050)
C2: at (0.870, 2.373, 0.518); relaxed (0.849, 2.336, 0.515); force (-2.825, -2.902, -3.208); work (0.088)
O3: at (1.449, 1.196, 0.054); relaxed (1.475, 1.205, 0.059); force (0.824, 0.636, 0.802); work (0.016)
C4: at (0.829, 0.544, -1.003); relaxed (0.827, 0.544, -1.008); force (0.047, -0.713, -0.065); work (0.000)
C5: at (0.718, 1.416, -2.204); relaxed (0.729, 1.431, -2.212); force (2.881, 0.545, 0.369); work (0.018)
C6: at (-0.372, 1.548, -2.889); relaxed (-0.380, 1.564, -2.929); force (-1.841, 0.355, -1.599); work (0.042)
Cl7: at (-0.437, 2.564, -4.313); relaxed (-0.457, 2.578, -4.320); force (-0.031, -0.257, 0.380); work (-0.003)
O8: at (-0.459, 0.133, -0.663); relaxed (-0.458, 0.109, -0.667); force (-0.603, -1.447, 0.797); work (0.015)
C9: at (-0.592, -1.016, 0.175); relaxed (-0.567, -0.990, 0.153); force (2.326, 1.648, -0.608); work (0.057)
C10: at (0.487, -1.525, 0.924); relaxed (0.480, -1.506, 0.908); force (-1.149, 0.270, -0.604); work (0.011)
C11: at (0.244, -2.658, 1.687); relaxed (0.249, -2.631, 1.698); force (-0.006, 0.800, -0.090); work (0.010)
C12: at (-1.023, -3.206, 1.719); relaxed (-1.004, -3.225, 1.748); force (0.083, -1.285, 0.821); work (0.025)
C13: at (-2.060, -2.677, 0.965); relaxed (-2.046, -2.686, 0.996); force (-0.513, -1.910, 1.368); work (0.026)
C14: at (-1.823, -1.585, 0.211); relaxed (-1.830, -1.572, 0.199); force (-2.348, 1.452, -2.045); work (0.030)
H15: at (2.427, 2.925, 1.800); relaxed (2.432, 2.924, 1.764); force (-0.028, -0.168, -0.146); work (0.003)
H16: at (0.918, 4.002, 1.740); relaxed (0.916, 4.004, 1.757); force (0.293, -0.501, -0.177); work (-0.002)
H17: at (-0.169, 2.501, 0.104); relaxed (-0.148, 2.508, 0.130); force (1.264, 0.235, 0.615); work (0.022)
H18: at (1.490, -0.334, -1.211); relaxed (1.471, -0.314, -1.212); force (-0.497, 0.571, 0.144); work (0.010)
H19: at (1.670, 1.945, -2.502); relaxed (1.633, 1.961, -2.479); force (-1.246, -0.610, 0.381); work (0.023)
H20: at (-1.306, 1.033, -2.682); relaxed (-1.302, 1.056, -2.698); force (0.281, 0.210, 0.009); work (0.003)
H21: at (1.425, -1.016, 0.937); relaxed (1.448, -1.029, 0.914); force (0.382, 0.106, 0.011); work (0.004)
H22: at (1.034, -3.001, 2.318); relaxed (1.061, -3.033, 2.288); force (0.246, -0.458, 0.228); work (0.007)
H23: at (-1.173, -4.085, 2.361); relaxed (-1.172, -4.093, 2.368); force (-0.135, 0.453, -0.400); work (-0.003)
H24: at (-3.037, -3.174, 1.024); relaxed (-3.028, -3.135, 1.028); force (0.446, 0.479, -0.211); work (0.011)
H25: at (-2.653, -1.157, -0.415); relaxed (-2.624, -1.144, -0.396); force (1.051, -0.338, 0.680); work (0.020)

Sum of the work: 0.483 eV. Energy above the relaxed shape: 0.480 eV